Computed reaction thermochemistry (isolated molecules, 298.15 K, ±1.7 to 5 kJ/mol):

reaction	reaction enthalpy (kJ/mol)
CC1N(C=Cc2ccoc2)CNCC1(O)CN + ClCl (chlorine) → NCC1(O)CNCN(C=Cc2ccoc2)C1CCl + Cl (hydrogen chloride)	-120
CC1N(C=Cc2ccoc2)CNCC1(O)CN + C=CC=C (1,3-butadiene) → CC1N(C2CC=CCC2c2ccoc2)CNCC1(O)CN	-127
CC1N(C=Cc2ccoc2)CNCC1(O)CN + ClCl (chlorine) → CC1N(C=Cc2cocc2Cl)CNCC1(O)CN + Cl (hydrogen chloride)	-117
CC1N(C=Cc2ccoc2)CNCC1(O)CN → CC1C(=CN)CNCN1C=Cc1ccoc1 + O (water)	37
SCC1CC1 + ClCl (chlorine) → SCC1(Cl)CC1 + Cl (hydrogen chloride)	-124
SCC1CC1 + ClCl (chlorine) → SCC1CC1Cl + Cl (hydrogen chloride)	-118
SCC1CC1 + [H][H] (hydrogen) → CCCCS	-150
SCC1CC1 + [H][H] (hydrogen) → CC(C)CS	-157
CC(=O)NC1CCC(C)C1 + O (water) → CC(=O)O (acetic acid) + CC1CCC(N)C1	23
CC(=O)NC1CCC(C)C1 + ClCl (chlorine) → CC(=O)NC1CCC(CCl)C1 + Cl (hydrogen chloride)	-128
CC(=O)NC1CCC(C)C1 + ClCl (chlorine) → CC(=O)NC1CC(C)CC1Cl + Cl (hydrogen chloride)	-137
CC(=O)NC1CCC(C)C1 + C (methane) → CC (ethane) + CC1CCC(NC=O)C1	37
Cc1cc(Cc2ccccc2)cc(C(N)=O)c1 + ClCl (chlorine) → Cc1cc(Cc2ccccc2)c(Cl)c(C(N)=O)c1 + Cl (hydrogen chloride)	-112
Cc1cc(Cc2ccccc2)cc(C(N)=O)c1 + ClCl (chlorine) → Cc1cc(Cc2ccccc2Cl)cc(C(N)=O)c1 + Cl (hydrogen chloride)	-126
Cc1cc(Cc2ccccc2)cc(C(N)=O)c1 + O[N+](=O)[O-] (nitric acid) → Cc1cc(Cc2ccccc2)cc(C(N)=O)c1[N+](=O)[O-] + O (water)	-106
Cc1cc(Cc2ccccc2)cc(C(N)=O)c1 + O (water) → Cc1cc(Cc2ccccc2)cc(C(=O)O)c1 + N (ammonia)	1
CCC(O)(c1ccccc1)c1ccccc1C(=O)OC + O[N+](=O)[O-] (nitric acid) → CCC(O)(c1ccccc1)c1c(C(=O)OC)cccc1[N+](=O)[O-] + O (water)	-82
CCC(O)(c1ccccc1)c1ccccc1C(=O)OC + ClCl (chlorine) → COC(=O)c1ccccc1C(O)(CCCl)c1ccccc1 + Cl (hydrogen chloride)	-121
CCC(O)(c1ccccc1)c1ccccc1C(=O)OC + ClCl (chlorine) → CCC(O)(c1ccccc1)c1ccc(Cl)cc1C(=O)OC + Cl (hydrogen chloride)	-114
CCC(O)(c1ccccc1)c1ccccc1C(=O)OC + ClCl (chlorine) → CCC(O)(c1ccccc1)c1ccccc1C(=O)OCCl + Cl (hydrogen chloride)	-115
COC(=O)C(O)C=CCCl + ClCl (chlorine) → COC(=O)C(O)(Cl)C=CCCl + Cl (hydrogen chloride)	-129
COC(=O)C(O)C=CCCl + Cl (hydrogen chloride) → COC(=O)C(O)C(Cl)CCCl	-66
COC(=O)C(O)C=CCCl + O (water) → COC(=O)C(O)C(O)CCCl	-57
COC(=O)C(O)C=CCCl + Cl (hydrogen chloride) → COC(=O)C(O)CC(Cl)CCl	-68
COc1ccc(-c2cccnc2[Si](C)(C)C)cc1 + ClCl (chlorine) → COc1ccc(-c2cccnc2[Si](C)(C)CCl)cc1 + Cl (hydrogen chloride)	-112
COc1ccc(-c2cccnc2[Si](C)(C)C)cc1 + ClCl (chlorine) → COc1ccc(-c2cccnc2[Si](C)(C)C)c(Cl)c1 + Cl (hydrogen chloride)	-124
COc1ccc(-c2cccnc2[Si](C)(C)C)cc1 + ClCl (chlorine) → COc1ccc(-c2ccc(Cl)nc2[Si](C)(C)C)cc1 + Cl (hydrogen chloride)	-132
COc1ccc(-c2cccnc2[Si](C)(C)C)cc1 + O[N+](=O)[O-] (nitric acid) → COc1ccc(-c2c([N+](=O)[O-])ccnc2[Si](C)(C)C)cc1 + O (water)	-108
NCS(=O)(=O)NCS + ClCl (chlorine) → NCS(=O)(=O)NC(S)Cl + Cl (hydrogen chloride)	-119
NCS(=O)(=O)NCS + ClCl (chlorine) → NC(Cl)S(=O)(=O)NCS + Cl (hydrogen chloride)	-108
CSC=CC(C=O)c1ccc(C#N)cc1 + O (water) → CSCC(O)C(C=O)c1ccc(C#N)cc1	-50
CSC=CC(C=O)c1ccc(C#N)cc1 + Cl (hydrogen chloride) → CSC(Cl)CC(C=O)c1ccc(C#N)cc1	-61
CSC=CC(C=O)c1ccc(C#N)cc1 + CN (methylamine) → CN=CC(C=CSC)c1ccc(C#N)cc1 + O (water)	-16
CSC=CC(C=O)c1ccc(C#N)cc1 + O (water) → CSC=CC(c1ccc(C#N)cc1)C(O)O	-36
C=Cc1ccc(S(C)(=O)=O)nn1 + O (water) → CS(=O)(=O)c1ccc(CCO)nn1	-39
C=Cc1ccc(S(C)(=O)=O)nn1 + O[N+](=O)[O-] (nitric acid) → C=Cc1cc([N+](=O)[O-])c(S(C)(=O)=O)nn1 + O (water)	-74
C=Cc1ccc(S(C)(=O)=O)nn1 + O (water) → CC(O)c1ccc(S(C)(=O)=O)nn1	-46
C=Cc1ccc(S(C)(=O)=O)nn1 + ClCl (chlorine) → C=Cc1cc(Cl)c(S(C)(=O)=O)nn1 + Cl (hydrogen chloride)	-104
C=CC1CCCC(C2CC2)O1 + Cl (hydrogen chloride) → CC(Cl)C1CCCC(C2CC2)O1	-78
C=CC1CCCC(C2CC2)O1 + C=CC=C (1,3-butadiene) → C1=CCC(C2CCCC(C3CC3)O2)CC1	-159
C=CC1CCCC(C2CC2)O1 + ClCl (chlorine) → C=CC1OC(C2CC2)CCC1Cl + Cl (hydrogen chloride)	-127
C=CC1CCCC(C2CC2)O1 + [H][H] (hydrogen) → CCC1CCCC(C2CC2)O1	-132
O=C(C1CC1)C(F)(F)F + ClCl (chlorine) → O=C(C(F)(F)F)C1(Cl)CC1 + Cl (hydrogen chloride)	-97
O=C(C1CC1)C(F)(F)F + [H][H] (hydrogen) → CC(C)C(=O)C(F)(F)F	-144
O=C(C1CC1)C(F)(F)F + [H][H] (hydrogen) → OC(C1CC1)C(F)(F)F	-80
O=C(C1CC1)C(F)(F)F + C (methane) → CC1CC1 (methylcyclopropane) + O=CC(F)(F)F	59